Electron affinities of radicals, computed (gas phase, 298.15 K, ±2 kJ/mol)

radical: anion; electron affinity (kJ/mol)
[O]c1c(S)cccc1S: [O-]c1c(S)cccc1S; 241
[O]Cc1cccc(CO)c1C(F)(F)F: [O-]Cc1cccc(CO)c1C(F)(F)F; 241
[O]Cc1c(Br)cccc1[N+](=O)[O-]: O=[N+]([O-])c1cccc(Br)c1C[O-]; 248
[S]c1c(Cl)cccc1Cc1ccccc1: [S-]c1c(Cl)cccc1Cc1ccccc1; 268
Oc1c([S])cccc1S: Oc1c([S-])cccc1S; 271
[O]c1cccc(C(F)(F)F)c1O: [O-]c1cccc(C(F)(F)F)c1O; 273
[O]c1c(O)cccc1C(F)(F)F: [O-]c1c(O)cccc1C(F)(F)F; 279
O=[N+]([O-])c1c([S])cccc1-c1ccccc1: O=[N+]([O-])c1c([S-])cccc1-c1ccccc1; 285
[O]c1cccc(C(=O)O)c1Cl: O=C(O)c1cccc([O-])c1Cl; 297
[O]c1cccc(C(F)(F)F)c1[N+](=O)[O-]: O=[N+]([O-])c1c([O-])cccc1C(F)(F)F; 334
[O]C(=O)c1cccc(O)c1Cl: O=C([O-])c1cccc(O)c1Cl; 364
[O]C(=O)c1c(F)cccc1Br: O=C([O-])c1c(F)cccc1Br; 379
[O]C(=O)c1c(Cl)cccc1[N+](=O)[O-]: O=C([O-])c1c(Cl)cccc1[N+](=O)[O-]; 398